A distorted molecule: computed positions (Å), relaxed positions (Å), forces (kJ/mol/Å, ±0.9) and work on the way back, half of force times distance (kJ/mol); atoms in the order of the SMILES, hydrogens last

**COP(=O)(OC)O/C=C\CN**

Positions:
C1 0.904 -1.446 -2.837
O2 1.361 -0.882 -1.760
P3 0.667 0.429 -1.148
O4 0.130 1.423 -2.016
O5 1.658 1.038 -0.206
C6 2.774 1.987 -0.566
O7 -0.268 -0.210 -0.229
C8 -1.566 0.409 0.135
C9 -2.533 -0.055 1.382
C10 -1.751 -1.154 2.101
N11 -1.815 -0.397 3.558
H12 0.122 -2.056 -2.462
H13 1.574 -2.043 -3.223
H14 0.496 -0.802 -3.535
H15 3.291 2.400 0.242
H16 2.289 2.672 -1.204
H17 3.448 1.356 -1.236
H18 -1.802 1.139 -0.573
H19 -3.081 0.539 1.467
H20 -0.810 -1.436 1.921
H21 -2.513 -1.903 2.130
H22 -1.113 0.122 3.747
H23 -1.757 -1.270 4.221

Relaxed positions:
C1 0.907 -1.441 -2.826
O2 1.489 -0.732 -1.721
P3 0.690 0.478 -1.119
O4 0.104 1.398 -2.085
O5 1.714 1.087 -0.103
C6 2.739 1.951 -0.618
O7 -0.345 -0.236 -0.159
C8 -1.523 0.407 0.199
C9 -2.222 0.009 1.255
C10 -1.832 -1.091 2.187
N11 -1.859 -0.588 3.564
H12 0.063 -2.033 -2.480
H13 1.681 -2.094 -3.212
H14 0.585 -0.740 -3.592
H15 3.201 2.424 0.241
H16 2.300 2.701 -1.272
H17 3.478 1.365 -1.160
H18 -1.812 1.212 -0.461
H19 -3.138 0.543 1.466
H20 -0.868 -1.504 1.883
H21 -2.569 -1.894 2.121
H22 -1.141 0.115 3.682
H23 -1.644 -1.335 4.211

Forces:
C1 -441.1 -90.5 -42.4
O2 286.3 443.3 446.1
P3 295.7 13.3 -312.8
O4 -109.5 116.2 -244.9
O5 403.3 168.8 283.1
C6 -110.0 -363.3 -286.6
O7 -672.9 -220.9 481.5
C8 -189.1 -276.3 427.6
C9 2249.0 -1413.5 -999.5
C10 -618.8 482.3 415.8
N11 -607.2 -893.4 -95.2
H12 -132.0 -115.5 -48.5
H13 346.1 -278.0 -216.1
H14 -59.7 144.0 -155.2
H15 15.8 19.2 142.4
H16 -22.4 119.6 -41.9
H17 -48.3 96.1 107.0
H18 -40.8 114.0 -80.6
H19 -1495.4 1465.2 331.8
H20 308.9 -67.8 -165.3
H21 30.6 -122.5 67.2
H22 619.9 416.8 95.9
H23 -8.4 242.9 -109.2

Work:
C1 -1.1
O2 60.3
P3 -0.8
O4 8.4
O5 30.0
C6 15.9
O7 45.6
C8 9.9
C9 368.0
C10 58.1
N11 98.4
H12 3.0
H13 24.4
H14 6.2
H15 -0.6
H16 3.0
H17 3.8
H18 -0.1
H19 45.4
H20 -3.5
H21 -1.7
H22 -13.3
H23 -7.8

Sum of the work: 751.5 kJ/mol. Energy above the relaxed shape: 782.4 kJ/mol